**Enthalpies of homolysis, calculated (gas phase, 298.15 K, ±2 kJ/mol)**

CC(=O)CCC(N)(O)c1ccc(F)cc1

bond: radicals formed; enthalpy of homolysis (kJ/mol)
C-F: CC(=O)CCC(N)(O)c1cc[c]cc1 + [F]; 531
C-H: CC(=O)CCC(N)(O)c1c[c]c(F)cc1 + [H]; 481
C-H: CC(=O)CCC(N)(O)c1[c]cc(F)cc1 + [H]; 474
O-H: CC(=O)CCC(N)([O])c1ccc(F)cc1 + [H]; 449
N-H: CC(=O)CCC([NH])(O)c1ccc(F)cc1 + [H]; 430
C-C: CC(=O)CC[C](N)O + Fc1cc[c]cc1; 420
C-H: CC(=O)C[CH]C(N)(O)c1ccc(F)cc1 + [H]; 416
C-H: [CH2]C(=O)CCC(N)(O)c1ccc(F)cc1 + [H]; 404
C-H: CC(=O)[CH]CC(N)(O)c1ccc(F)cc1 + [H]; 384
C-C: [CH2]C(C)=O + [CH2]C(N)(O)c1ccc(F)cc1; 369
C-C: [CH3] + NC(O)(CC[C]=O)c1ccc(F)cc1; 362
C-C: C[C]=O + [CH2]CC(N)(O)c1ccc(F)cc1; 361
C-O: CC(=O)CC[C](N)c1ccc(F)cc1 + [OH]; 359
C-C: [CH2]CC(C)=O + N[C](O)c1ccc(F)cc1; 328
C-N: CC(=O)CC[C](O)c1ccc(F)cc1 + [NH2]; 320

CC(=O)NC(N)(O)Cc1cccs1

C-H: CC(=O)NC(N)(O)Cc1cc[c]s1 + [H]; 491
C-H: CC(=O)NC(N)(O)Cc1c[c]cs1 + [H]; 483
C-H: CC(=O)NC(N)(O)Cc1[c]ccs1 + [H]; 483
C-C: [CH2]C(N)(O)NC(C)=O + [c]1cccs1; 464
N-H: CC(=O)[N]C(N)(O)Cc1cccs1 + [H]; 461
O-H: CC(=O)NC(N)([O])Cc1cccs1 + [H]; 460
N-H: CC(=O)NC([NH])(O)Cc1cccs1 + [H]; 437
C-N: C[C]=O + [NH]C(N)(O)Cc1cccs1; 418
C-O: CC(=O)N[C](N)Cc1cccs1 + [OH]; 416
C-H: [CH2]C(=O)NC(N)(O)Cc1cccs1 + [H]; 413
C-N: CC([NH])=O + N[C](O)Cc1cccs1; 412
C-C: [CH3] + NC(O)(Cc1cccs1)N[C]=O; 377
C-H: CC(=O)NC(N)(O)[CH]c1cccs1 + [H]; 371
C-N: CC(=O)N[C](O)Cc1cccs1 + [NH2]; 363
C-C: CC(=O)N[C](N)O + [CH2]c1cccs1; 299